Conformers of CC[C@H]1C[C@@H]1/C=C/C(C)=O, computed (isolated molecules, atoms numbered as in the SMILES, hydrogens last, ±0.4 kJ/mol)

{"conformer": "1", "shape": "C1-C2-C3-C4 -154°; C4-C5-C6-C7 146°; C6-C7-C8-C9 0°", "delta_e_kj_per_mol": 0.0}
{"conformer": "2", "shape": "C1-C2-C3-C4 -154°; C4-C5-C6-C7 -34°; C6-C7-C8-C9 -1°", "delta_e_kj_per_mol": 5.6}
{"conformer": "3", "shape": "C1-C2-C3-C4 83°; C4-C5-C6-C7 -32°; C6-C7-C8-C9 -1°", "delta_e_kj_per_mol": 6.1}
{"conformer": "4", "shape": "C1-C2-C3-C4 86°; C4-C5-C6-C7 -23°; C6-C7-C8-C9 -180°", "delta_e_kj_per_mol": 8.1}
{"conformer": "5", "shape": "C1-C2-C3-C4 -33°; C4-C5-C6-C7 -31°; C6-C7-C8-C9 -1°", "delta_e_kj_per_mol": 11.6}